# Bond dissociation enthalpy by substituent (calculated, gas phase, 298.15 K, machine-learned potential, ±0.6 kcal/mol)

substituent,molecule,product,bond dissociation enthalpy (kcal/mol)
aminomethyl,COC(=O)c1ccc(CN)cc1,COC(=O)c1[c]cc(CN)cc1 + [H],113.3
methoxy,COC(=O)c1ccc(OC)cc1,COC(=O)c1[c]cc(OC)cc1 + [H],113.5
benzyl,COC(=O)c1ccc(Cc2ccccc2)cc1,COC(=O)c1[c]cc(Cc2ccccc2)cc1 + [H],113.5
methyl,COC(=O)c1ccc(C)cc1,COC(=O)c1[c]cc(C)cc1 + [H],113.5
carboxy,COC(=O)c1ccc(C(=O)O)cc1,COC(=O)c1[c]cc(C(=O)O)cc1 + [H],114.1

substituent,molecule,product,bond dissociation enthalpy (kcal/mol)
methoxymethyl,COCCc1cccc(C(C)(C)C)c1,COCCc1[c]ccc(C(C)(C)C)c1 + [H],112.7
H,Cc1cccc(C(C)(C)C)c1,Cc1[c]ccc(C(C)(C)C)c1 + [H],112.8
2-thienyl,CC(C)(C)c1cccc(Cc2cccs2)c1,CC(C)(C)c1cc[c]c(Cc2cccs2)c1 + [H],113.0
hydroxy,CC(C)(C)c1cccc(CO)c1,CC(C)(C)c1cc[c]c(CO)c1 + [H],113.0
vinyl,C=CCc1cccc(C(C)(C)C)c1,C=CCc1[c]ccc(C(C)(C)C)c1 + [H],113.0